Relaxed molecules, calculated positions (nm). Atoms in the order of the SMILES, hydrogens last

C1: at (0.2409, 0.0333, 0.2503)
S2: at (0.0633, 0.0050, 0.2616)
C3: at (0.0467, -0.1150, 0.1268)
O4: at (0.1162, -0.2349, 0.1541)
C5: at (-0.1007, -0.1402, 0.0992)
C6: at (-0.1769, -0.0178, 0.0474)
C7: at (-0.1152, 0.0394, -0.0775)
C8: at (-0.1269, -0.0276, -0.1994)
C9: at (-0.0662, 0.0221, -0.3142)
C10: at (0.0075, 0.1400, -0.3085)
C11: at (0.0196, 0.2077, -0.1877)
C12: at (-0.0414, 0.1575, -0.0731)
H13: at (0.2655, 0.0819, 0.1561)
H14: at (0.2946, -0.0607, 0.2590)
H15: at (0.2683, 0.0988, 0.3326)
H16: at (0.0950, -0.0731, 0.0386)
H17: at (0.0840, -0.2681, 0.2383)
H18: at (-0.1051, -0.2206, 0.0254)
H19: at (-0.1481, -0.1774, 0.1905)
H20: at (-0.1801, 0.0590, 0.1246)
H21: at (-0.2799, -0.0477, 0.0272)
H22: at (-0.1842, -0.1193, -0.2045)
H23: at (-0.0765, -0.0309, -0.4078)
H24: at (0.0546, 0.1789, -0.3977)
H25: at (0.0762, 0.2996, -0.1826)
H26: at (-0.0312, 0.2099, 0.0211)

Bonds of each atom but hydrogen, with their lengths:
C1: S2 0.1802, H13 0.1088, H14 0.1086, H15 0.1087
S2: C1 0.1802, C3 0.1812
C3: S2 0.1812, O4 0.1412, C5 0.1521, H16 0.1089
O4: C3 0.1412, H17 0.0961
C5: C3 0.1521, C6 0.1532, H18 0.1092, H19 0.1094
C6: C5 0.1532, C7 0.1506, H20 0.1089, H21 0.1091
C7: C6 0.1506, C8 0.1396, C12 0.1393
C8: C7 0.1396, C9 0.1390, H22 0.1083
C9: C8 0.1390, C10 0.1392, H23 0.1081
C10: C9 0.1392, C11 0.1390, H24 0.1081
C11: C10 0.1390, C12 0.1392, H25 0.1081
C12: C7 0.1393, C11 0.1392, H26 0.1083

Aromatic bonds: C7:C8, C7:C12, C8:C9, C9:C10, C10:C11, C11:C12

C3 [C@@H]: H16, O4, C5 clockwise seen from S2

SMILES: CS[C@@H](O)CCc1ccccc1


O1: at (-0.0526, 0.1500, -0.2501)
C2: at (0.0320, 0.0943, -0.1839)
O3: at (0.1606, 0.0880, -0.2243)
O4: at (0.1763, 0.1543, -0.3505)
C5: at (0.0110, 0.0272, -0.0544)
C6: at (-0.1172, 0.0298, 0.0000)
C7: at (-0.1428, -0.0314, 0.1216)
C8: at (-0.0397, -0.0963, 0.1899)
S9: at (-0.0638, -0.1762, 0.3445)
C10: at (0.0888, -0.0989, 0.1352)
C11: at (0.1141, -0.0375, 0.0137)
H12: at (0.0839, 0.1837, -0.3658)
H13: at (-0.1961, 0.0804, -0.0539)
H14: at (-0.2425, -0.0289, 0.1632)
H15: at (-0.1944, -0.1494, 0.3551)
H16: at (0.1688, -0.1491, 0.1879)
H17: at (0.2136, -0.0398, -0.0281)

Bonds of each atom but hydrogen, with their lengths:
O1: C2 0.1210
C2: O1 0.1210, O3 0.1349, C5 0.1474
O3: C2 0.1349, O4 0.1434
O4: O3 0.1434, H12 0.0982
C5: C2 0.1474, C6 0.1393, C11 0.1395
C6: C5 0.1393, C7 0.1385, H13 0.1081
C7: C6 0.1385, C8 0.1397, H14 0.1081
C8: C7 0.1397, S9 0.1757, C10 0.1397
S9: C8 0.1757, H15 0.1337
C10: C8 0.1397, C11 0.1385, H16 0.1082
C11: C5 0.1395, C10 0.1385, H17 0.1079

Double bond: O1=C2
Aromatic bonds: C5:C6, C5:C11, C6:C7, C7:C8, C8:C10, C10:C11

SMILES: O=C(OO)c1ccc(S)cc1


C1: at (-0.2708, -0.0818, -0.2328)
O2: at (-0.1613, -0.0899, -0.3219)
C3: at (-0.0619, -0.1770, -0.2741)
C4: at (0.0161, -0.1240, -0.1539)
O5: at (0.0616, -0.2040, -0.0742)
C6: at (0.0347, 0.0221, -0.1508)
C7: at (0.0655, 0.1063, -0.0496)
C8: at (0.0886, 0.0907, 0.0941)
C9: at (0.0895, 0.2093, 0.1690)
C10: at (0.1076, 0.2077, 0.3065)
C11: at (0.1264, 0.0866, 0.3721)
C12: at (0.1277, -0.0317, 0.2990)
C13: at (0.1092, -0.0306, 0.1614)
H14: at (-0.2404, -0.0427, -0.1354)
H15: at (-0.3432, -0.0143, -0.2773)
H16: at (-0.3165, -0.1802, -0.2187)
H17: at (-0.1031, -0.2744, -0.2460)
H18: at (0.0091, -0.1917, -0.3556)
H19: at (0.0143, 0.0690, -0.2463)
H20: at (0.0687, 0.2106, -0.0799)
H21: at (0.0747, 0.3037, 0.1182)
H22: at (0.1073, 0.3004, 0.3620)
H23: at (0.1409, 0.0845, 0.4793)
H24: at (0.1436, -0.1260, 0.3494)
H25: at (0.1121, -0.1224, 0.1053)

Bonds of each atom but hydrogen, with their lengths:
C1: O2 0.1414, H14 0.1093, H15 0.1085, H16 0.1094
O2: C1 0.1414, C3 0.1405
C3: O2 0.1405, C4 0.1528, H17 0.1094, H18 0.1091
C4: C3 0.1528, O5 0.1217, C6 0.1473
O5: C4 0.1217
C6: C4 0.1473, C7 0.1352, H19 0.1083
C7: C6 0.1352, C8 0.1464, H20 0.1087
C8: C7 0.1464, C9 0.1403, C13 0.1402
C9: C8 0.1403, C10 0.1387, H21 0.1082
C10: C9 0.1387, C11 0.1390, H22 0.1080
C11: C10 0.1390, C12 0.1391, H23 0.1082
C12: C11 0.1391, C13 0.1388, H24 0.1081
C13: C8 0.1402, C12 0.1388, H25 0.1076

Double bonds: C4=O5, C6=C7
Aromatic bonds: C8:C9, C8:C13, C9:C10, C10:C11, C11:C12, C12:C13

C6=C7 Z: C4 and C8 on the same side

SMILES: COCC(=O)/C=C\c1ccccc1


F1: at (0.3294, 0.1420, -0.1314)
C2: at (0.3115, 0.1158, 0.0037)
C3: at (0.1980, 0.0198, 0.0228)
N4: at (0.1816, -0.0925, -0.0691)
C5: at (0.0834, 0.0179, -0.0711)
C6: at (-0.0541, -0.0129, -0.0246)
C7: at (-0.0816, -0.1291, 0.0472)
C8: at (-0.2102, -0.1554, 0.0928)
C9: at (-0.3117, -0.0645, 0.0659)
Cl10: at (-0.4723, -0.0969, 0.1222)
C11: at (-0.2868, 0.0515, -0.0060)
C12: at (-0.1576, 0.0765, -0.0510)
H13: at (0.4048, 0.0741, 0.0413)
H14: at (0.2913, 0.2105, 0.0537)
H15: at (0.1784, -0.0049, 0.1265)
H16: at (0.2447, -0.0803, -0.1477)
H17: at (0.0902, 0.0869, -0.1542)
H18: at (-0.0019, -0.1998, 0.0653)
H19: at (-0.2321, -0.2456, 0.1479)
H20: at (-0.3672, 0.1204, -0.0267)
H21: at (-0.1378, 0.1665, -0.1077)

Bonds of each atom but hydrogen, with their lengths:
F1: C2 0.1388
C2: F1 0.1388, C3 0.1499, H13 0.1089, H14 0.1090
C3: C2 0.1499, N4 0.1460, C5 0.1482, H15 0.1084
N4: C3 0.1460, C5 0.1478, H16 0.1015
C5: C3 0.1482, N4 0.1478, C6 0.1484, H17 0.1082
C6: C5 0.1484, C7 0.1393, C12 0.1393
C7: C6 0.1393, C8 0.1390, H18 0.1081
C8: C7 0.1390, C9 0.1389, H19 0.1079
C9: C8 0.1389, Cl10 0.1732, C11 0.1387
Cl10: C9 0.1732
C11: C9 0.1387, C12 0.1391, H20 0.1079
C12: C6 0.1393, C11 0.1391, H21 0.1082

Aromatic bonds: C6:C7, C6:C12, C7:C8, C8:C9, C9:C11, C11:C12

SMILES: FC[C@@H]1N[C@H]1c1ccc(Cl)cc1


C1: at (-0.0449, 0.2448, -0.0675)
C2: at (0.0522, 0.1294, -0.0549)
C3: at (0.1907, 0.1732, -0.0125)
C4: at (0.2895, 0.0583, 0.0012)
N5: at (0.3067, -0.0109, -0.1266)
O6: at (0.0048, 0.0388, 0.0479)
C7: at (-0.0830, -0.0550, 0.0103)
O8: at (-0.1218, -0.0696, -0.1032)
C9: at (-0.1251, -0.1397, 0.1275)
C10: at (-0.2282, -0.2442, 0.0895)
N11: at (-0.3528, -0.1794, 0.0494)
H12: at (-0.0514, 0.2988, 0.0269)
H13: at (-0.0108, 0.3135, -0.1447)
H14: at (-0.1439, 0.2088, -0.0948)
H15: at (0.0560, 0.0743, -0.1487)
H16: at (0.1832, 0.2260, 0.0828)
H17: at (0.2278, 0.2434, -0.0873)
H18: at (0.3863, 0.0991, 0.0301)
H19: at (0.2566, -0.0076, 0.0821)
H20: at (0.2255, -0.0674, -0.1477)
H21: at (0.3849, -0.0748, -0.1213)
H22: at (-0.1653, -0.0732, 0.2041)
H23: at (-0.0352, -0.1859, 0.1688)
H24: at (-0.2485, -0.3057, 0.1771)
H25: at (-0.1863, -0.3094, 0.0122)
H26: at (-0.4267, -0.2477, 0.0412)
H27: at (-0.3404, -0.1380, -0.0421)

Bonds of each atom but hydrogen, with their lengths:
C1: C2 0.1513, H12 0.1089, H13 0.1088, H14 0.1088
C2: C1 0.1513, C3 0.1513, O6 0.1450, H15 0.1089
C3: C2 0.1513, C4 0.1522, H16 0.1092, H17 0.1091
C4: C3 0.1522, N5 0.1463, H18 0.1089, H19 0.1094
N5: C4 0.1463, H20 0.1011, H21 0.1011
O6: C2 0.1450, C7 0.1339
C7: O6 0.1339, O8 0.1208, C9 0.1506
O8: C7 0.1208
C9: C7 0.1506, C10 0.1516, H22 0.1091, H23 0.1092
C10: C9 0.1516, N11 0.1461, H24 0.1089, H25 0.1095
N11: C10 0.1461, H26 0.1010, H27 0.1012

Double bond: C7=O8

C2 [C@@H]: H15, C3, O6 clockwise seen from C1

SMILES: C[C@@H](CCN)OC(=O)CCN


C1: at (0.0160, 0.2903, 0.1781)
S2: at (0.1616, 0.2023, 0.2374)
O3: at (0.1212, 0.1201, 0.3539)
C4: at (0.1635, 0.0912, 0.0890)
O5: at (0.1879, 0.1375, -0.0189)
C6: at (0.1369, -0.0534, 0.1199)
C7: at (0.0986, -0.1301, -0.0052)
C8: at (-0.0341, -0.0839, -0.0579)
O9: at (-0.1018, 0.0048, -0.0133)
S10: at (-0.0928, -0.1787, -0.2032)
C11: at (-0.2428, -0.0970, -0.2455)
O12: at (-0.1225, -0.3106, -0.1554)
O13: at (0.0033, -0.1593, -0.3077)
H14: at (0.0409, 0.3372, 0.0831)
H15: at (-0.0660, 0.2196, 0.1672)
H16: at (-0.0073, 0.3653, 0.2533)
H17: at (0.0607, -0.0586, 0.1976)
H18: at (0.2277, -0.0944, 0.1645)
H19: at (0.1714, -0.1163, -0.0854)
H20: at (0.0917, -0.2373, 0.0136)
H21: at (-0.3112, -0.1016, -0.1613)
H22: at (-0.2209, 0.0055, -0.2736)
H23: at (-0.2819, -0.1529, -0.3303)

Bonds of each atom but hydrogen, with their lengths:
C1: S2 0.1802, H14 0.1088, H15 0.1088, H16 0.1087
S2: C1 0.1802, O3 0.1482, C4 0.1854
O3: S2 0.1482
C4: S2 0.1854, O5 0.1199, C6 0.1502
O5: C4 0.1199
C6: C4 0.1502, C7 0.1517, H17 0.1090, H18 0.1092
C7: C6 0.1517, C8 0.1501, H19 0.1092, H20 0.1091
C8: C7 0.1501, O9 0.1202, S10 0.1832
O9: C8 0.1202
S10: C8 0.1832, C11 0.1760, O12 0.1434, O13 0.1433
C11: S10 0.1760, H21 0.1086, H22 0.1085, H23 0.1088
O12: S10 0.1434
O13: S10 0.1433

Double bonds: S2=O3, C4=O5, C8=O9, S10=O12, S10=O13

SMILES: C[S@@](=O)C(=O)CCC(=O)S(C)(=O)=O